## Calculated enthalpies of isomers (gas phase, 298.15 K, ±0.7 kcal/mol)

### C7H11F5N2O

| isomer | enthalpy above the lowest of these (kcal/mol) |
| --- | --- |
| C[C@@H]1OCN[C@H](C(F)(F)F)[C@H]1NC(F)F | 0.0 |
| CN[C@@]1(C)OCN(C(F)(F)F)[C@@H]1C(F)F | 5.2 |

### C13H11F3

| isomer | enthalpy above the lowest of these (kcal/mol) |
| --- | --- |
| C=CC(=C)/C=C/c1ccc(C(F)(F)F)cc1 | 0.0 |
| C#C[C@@H]1CC[C@H]1c1ccc(C(F)(F)F)cc1 | 21.7 |
| C#CC[C@@H]1C[C@H]1c1ccc(C(F)(F)F)cc1 | 24.0 |